Reaction enthalpies from bond strengths, computed (isolated molecules, 298.15 K, bond dissociation enthalpies in kcal/mol, machine-learned potential, ±0.6 kcal/mol)

O=C(OCBr)c1cccc(CO)c1 + ammonia, N → NCc1cccc(C(=O)OCBr)c1 + water, O; broken C-O in O=C(OCBr)c1cccc(CO)c1 79.9, N-H in ammonia, N 107.2; formed C-N in NCc1cccc(C(=O)OCBr)c1 73.5, O-H in water, O 118.6; ΔH 187.1 - 192.1 = -5.0 kcal/mol

COP(=O)(O)OCc1ccc(C#N)cc1 + hydrogen bromide, Br → bromomethane, CBr + N#Cc1ccc(COP(=O)(O)O)cc1; broken C-O in COP(=O)(O)OCc1ccc(C#N)cc1 91.9, Br-H in hydrogen bromide, Br 87.2; formed C-Br in bromomethane, CBr 70.2, O-H in N#Cc1ccc(COP(=O)(O)O)cc1 115.0; ΔH 179.1 - 185.2 = -6.1 kcal/mol

CC(=O)OCCC(C)C(C)(C)C + ammonia, N → CC(=O)OCN + CC(C)C(C)(C)C; broken C-C in CC(=O)OCCC(C)C(C)(C)C 88.6, N-H in ammonia, N 107.2; formed C-N in CC(=O)OCN 90.4, C-H in CC(C)C(C)(C)C 100.9; ΔH 195.8 - 191.3 = 4.5 kcal/mol